Computed vibrations of O=C(CC1CC1)C[C@H](O)S, C7H12O2S (isolated molecules, harmonic):

Frequencies (harmonic, cm-1): 22, 50, 87, 97, 139, 189, 232, 278, 307, 354, 367, 408, 477, 522, 588, 640, 729, 775, 805, 822, 845, 869, 892, 946, 973, 1004, 1013, 1055, 1074, 1078, 1128, 1144, 1155, 1201, 1223, 1233, 1261, 1276, 1296, 1342, 1387, 1431, 1456, 1466, 1477, 1482, 1522, 1755, 2719, 3010, 3047, 3057, 3111, 3116, 3143, 3148, 3181, 3231, 3244, 3682
Zero-point energy: 476 kJ/mol
Entropy at 298.15 K (vibrations below 60 cm^-1 counted as 60): 441.2 J/(mol K)
Rotational constants (GHz): 2.008, 0.627, 0.564